Computed geometry and vibrations (isolated molecules, Å, at the energy minimum):

CC(=O)N[C@@H]1C[C@@H]2CCN[C@@H]2[C@H]1CC[C@@H]1CCNCNC1, C16H30N4O

Vibrational wavenumbers, cm⁻¹: 24, 32, 43, 53, 57, 76, 87, 103, 117, 151, 172, 190, 209, 245, 250, 269, 309, 320, 324, 338, 358, 387, 409, 424, 447, 467, 490, 505, 536, 554, 572, 583, 616, 638, 659, 718, 720, 731, 765, 826, 840, 849, 858, 872, 883, 908, 922, 925, 927, 950, 961, 977, 994, 1009, 1009, 1017, 1026, 1056, 1063, 1068, 1081, 1093, 1101, 1117, 1125, 1129, 1144, 1145, 1155, 1171, 1178, 1186, 1210, 1218, 1225, 1252, 1258, 1267, 1283, 1288, 1298, 1303, 1311, 1315, 1329, 1332, 1350, 1354, 1359, 1364, 1369, 1377, 1381, 1388, 1389, 1402, 1404, 1406, 1413, 1424, 1430, 1463, 1476, 1477, 1486, 1487, 1494, 1494, 1495, 1497, 1503, 1504, 1507, 1514, 1524, 1559, 1734, 2997, 3000, 3011, 3014, 3016, 3020, 3035, 3039, 3042, 3044, 3046, 3047, 3049, 3050, 3058, 3064, 3069, 3072, 3074, 3082, 3095, 3097, 3113, 3118, 3125, 3156, 3508, 3522, 3546, 3661
Zero-point energy: 291.9 kcal/mol
Entropy at 298.15 K (vibrations below 60 cm^-1 counted as 60): 621.4 J/(mol K)
Rotational constants (GHz): 0.441, 0.222, 0.186

51
CC(=O)N[C@@H]1C[C@@H]2CCN[C@@H]2[C@H]1CC[C@@H]1CCNCNC1
C -3.27 -0.87 -1.53
C -2.26 0.15 -1.07
O -1.31 0.48 -1.76
N -2.47 0.64 0.18
C -1.60 1.59 0.86
C -1.47 2.93 0.15
C -0.29 3.62 0.85
C 0.70 4.32 -0.10
C 1.75 3.23 -0.35
N 1.91 2.54 0.94
C 0.55 2.47 1.48
C -0.15 1.16 1.07
C 0.11 0.05 2.08
C -0.29 -1.36 1.64
C 0.37 -1.83 0.33
C -0.12 -3.22 -0.06
C -0.08 -3.47 -1.57
N 1.23 -3.61 -2.19
C 2.21 -2.58 -1.87
N 2.69 -2.51 -0.50
C 1.90 -1.74 0.45
H -4.21 -0.83 -0.98
H -2.84 -1.86 -1.42
H -3.47 -0.70 -2.59
H -3.28 0.31 0.67
H -2.06 1.75 1.85
H -2.39 3.52 0.18
H -1.23 2.74 -0.90
H -0.65 4.31 1.61
H 0.22 4.68 -1.01
H 1.17 5.17 0.40
H 2.71 3.62 -0.69
H 1.39 2.52 -1.09
H 2.47 3.12 1.55
H 0.59 2.54 2.57
H 0.25 0.88 0.10
H 1.18 0.06 2.32
H -0.41 0.29 3.01
H -0.02 -2.07 2.43
H -1.37 -1.42 1.52
H 0.05 -1.15 -0.46
H 0.44 -4.00 0.47
H -1.17 -3.33 0.26
H -0.58 -2.63 -2.06
H -0.64 -4.37 -1.81
H 1.62 -4.52 -1.98
H 1.80 -1.61 -2.14
H 3.07 -2.77 -2.52
H 2.87 -3.44 -0.16
H 2.19 -2.07 1.45
H 2.19 -0.69 0.38

CC(=O)N[C@@H]1C[C@H]2CCN[C@@H]2[C@@H]1CC[C@@H]1CCNCNC1, C16H30N4O

Vibrational wavenumbers, cm⁻¹: 25, 37, 53, 54, 76, 90, 109, 121, 129, 144, 165, 201, 215, 230, 265, 272, 306, 315, 317, 338, 342, 380, 397, 437, 445, 477, 492, 534, 566, 575, 603, 622, 639, 644, 691, 707, 731, 752, 776, 804, 807, 820, 848, 867, 888, 904, 923, 929, 934, 945, 966, 980, 997, 1004, 1014, 1023, 1024, 1048, 1064, 1071, 1075, 1092, 1107, 1114, 1119, 1151, 1157, 1164, 1174, 1175, 1180, 1195, 1209, 1212, 1242, 1246, 1258, 1266, 1285, 1298, 1299, 1305, 1312, 1318, 1319, 1329, 1347, 1350, 1359, 1370, 1377, 1382, 1386, 1388, 1396, 1400, 1402, 1407, 1413, 1417, 1434, 1438, 1478, 1479, 1482, 1486, 1488, 1491, 1498, 1499, 1503, 1508, 1512, 1524, 1530, 1558, 1735, 2900, 2997, 3009, 3016, 3021, 3022, 3023, 3035, 3039, 3039, 3041, 3044, 3050, 3060, 3062, 3064, 3073, 3074, 3074, 3075, 3099, 3113, 3115, 3124, 3138, 3151, 3513, 3531, 3546, 3656
Zero-point energy: 292.3 kcal/mol
Entropy at 298.15 K (vibrations below 60 cm^-1 counted as 60): 613.4 J/(mol K)
Rotational constants (GHz): 0.398, 0.241, 0.186

51
CC(=O)N[C@@H]1C[C@H]2CCN[C@@H]2[C@@H]1CC[C@@H]1CCNCNC1
C 2.06 -0.55 -3.38
C 1.76 0.37 -2.22
O 2.20 0.16 -1.10
N 0.94 1.42 -2.51
C 0.41 2.36 -1.53
C 1.49 2.98 -0.60
C 1.04 2.55 0.78
C 1.25 3.30 2.09
C 0.09 2.72 2.94
N -0.91 2.16 1.98
C -0.47 2.59 0.66
C -0.75 1.79 -0.61
C -0.74 0.29 -0.43
C -2.06 -0.29 0.07
C -1.99 -1.81 0.32
C -1.24 -2.10 1.63
C -0.75 -3.54 1.81
N 0.54 -3.85 1.19
C 0.54 -3.88 -0.26
N 0.02 -2.75 -1.00
C -1.42 -2.56 -0.90
H 1.78 -0.14 -4.35
H 1.52 -1.48 -3.21
H 3.13 -0.77 -3.38
H 0.59 1.48 -3.45
H -0.02 3.16 -2.14
H 2.49 2.64 -0.86
H 1.46 4.07 -0.69
H 1.33 1.51 0.92
H 1.12 4.37 1.93
H 2.22 3.13 2.55
H -0.35 3.49 3.58
H 0.45 1.92 3.59
H -1.83 2.49 2.20
H -0.75 3.64 0.46
H -1.71 2.08 -1.06
H -0.52 -0.17 -1.39
H 0.07 0.01 0.25
H -2.84 -0.09 -0.67
H -2.36 0.21 1.00
H -3.01 -2.16 0.44
H -0.39 -1.43 1.73
H -1.92 -1.85 2.45
H -1.48 -4.25 1.44
H -0.64 -3.74 2.88
H 1.23 -3.18 1.51
H -0.05 -4.75 -0.57
H 1.57 -4.05 -0.57
H 0.54 -1.91 -0.77
H -1.86 -3.56 -0.94
H -1.78 -2.05 -1.81